## Conformers of N[C@]12C[C@H](Br)[C@@H](C(=O)NC3(S)CCCC3)[C@@H]1[C@@](N)(F)S[C@@H]2CO (computed, gas phase, atoms numbered as in the SMILES, hydrogens last, machine-learned potential, ±0.4 kJ/mol)

| conformer | shape | ΔE (kJ/mol) |
| --- | --- | --- |
| 1 | H24-N1-C2-C3 -77°; C4-C6-C7-O8 14°; C6-C7-N9-C10 -171°; C7-N9-C10-S11 61°; N9-C10-S11-H31 -67°; hydrogen bond N18-H···N1 2.25 Å | 0.0 |
| 2 | H24-N1-C2-C3 156°; C4-C6-C7-O8 46°; C6-C7-N9-C10 -172°; C7-N9-C10-S11 176°; N9-C10-S11-H31 78° | 3.4 |
| 3 | H24-N1-C2-C3 -68°; C4-C6-C7-O8 61°; C6-C7-N9-C10 -172°; C7-N9-C10-S11 66°; N9-C10-S11-H31 -63° | 5.8 |
| 4 | H24-N1-C2-C3 -36°; C4-C6-C7-O8 14°; C6-C7-N9-C10 -171°; C7-N9-C10-S11 177°; N9-C10-S11-H31 -74° | 7.3 |
| 5 | H24-N1-C2-C3 146°; C4-C6-C7-O8 88°; C6-C7-N9-C10 161°; C7-N9-C10-S11 -60°; N9-C10-S11-H31 -81°; hydrogen bond N1-H···N18 2.23 Å; hydrogen bond O23-H···N1 1.96 Å | 9.2 |